Electron affinities of radicals, calculated (gas phase, 298.15 K, ±0.5 kcal/mol)

radical	anion	electron affinity (kcal/mol)
CSC1CN([NH])CCO1	CSC1CN([NH-])CCO1	10.1
CSC1C[N]CCO1	CSC1C[N-]CCO1	26.5